## Conformers, computed (gas phase, atoms numbered as in the SMILES, hydrogens last, from a machine-learned potential, ±0.4 kJ/mol)

### Nc1ccc([C@H]2CC[C@@H]2CCO)cc1

{"conformer": "1", "shape": "H15-N1-C2-C3 28°; C4-C5-C6-C7 -62°; C8-C9-C10-C11 -171°; C9-C10-C11-O12 -63°; C10-C11-O12-H29 162°", "energy_above_the_lowest_kj_per_mol": 0.00}
{"conformer": "2", "shape": "H15-N1-C2-C3 156°; C4-C5-C6-C7 -57°; C8-C9-C10-C11 70°; C9-C10-C11-O12 61°; C10-C11-O12-H29 63°", "energy_above_the_lowest_kj_per_mol": 2.18}
{"conformer": "3", "shape": "H15-N1-C2-C3 28°; C4-C5-C6-C7 -55°; C8-C9-C10-C11 68°; C9-C10-C11-O12 63°; C10-C11-O12-H29 -178°", "energy_above_the_lowest_kj_per_mol": 2.74}
{"conformer": "4", "shape": "H15-N1-C2-C3 -156°; C4-C5-C6-C7 126°; C8-C9-C10-C11 -175°; C9-C10-C11-O12 -178°; C10-C11-O12-H29 -63°", "energy_above_the_lowest_kj_per_mol": 2.85}
{"conformer": "5", "shape": "H15-N1-C2-C3 156°; C4-C5-C6-C7 -50°; C8-C9-C10-C11 68°; C9-C10-C11-O12 179°; C10-C11-O12-H29 60°", "energy_above_the_lowest_kj_per_mol": 4.01}

### CC(C)C(=O)CC(=O)c1ccc([N+](=O)[O-])cc1

{"conformer": "1", "shape": "C1-C2-C4-O5 -96°; C2-C4-C6-C7 80°; C4-C6-C7-O8 -94°; C6-C7-C9-C10 -12°; C11-C12-N13-O14 179°", "energy_above_the_lowest_kj_per_mol": 0.00}
{"conformer": "2", "shape": "C1-C2-C4-O5 -74°; C2-C4-C6-C7 -61°; C4-C6-C7-O8 100°; C6-C7-C9-C10 8°; C11-C12-N13-O14 2°", "energy_above_the_lowest_kj_per_mol": 1.12}
{"conformer": "3", "shape": "C1-C2-C4-O5 -114°; C2-C4-C6-C7 -101°; C4-C6-C7-O8 101°; C6-C7-C9-C10 4°; C11-C12-N13-O14 180°", "energy_above_the_lowest_kj_per_mol": 2.66}
{"conformer": "4", "shape": "C1-C2-C4-O5 113°; C2-C4-C6-C7 103°; C4-C6-C7-O8 -98°; C6-C7-C9-C10 -8°; C11-C12-N13-O14 1°", "energy_above_the_lowest_kj_per_mol": 2.67}
{"conformer": "5", "shape": "C1-C2-C4-O5 -147°; C2-C4-C6-C7 66°; C4-C6-C7-O8 -105°; C6-C7-C9-C10 177°; C11-C12-N13-O14 1°", "energy_above_the_lowest_kj_per_mol": 4.22}

### CC(C)(C)[C@H](N)c1nnc(CNC(=O)N2CCCCCC[C@H]2O)[nH]1

{"conformer": "1", "shape": "C1-C2-C5-N6 -55°; C2-C5-N6-H35 176°; C2-C5-C7-N8 -88°; N9-C10-C11-N12 -108°; C10-C11-N12-C13 -69°; hydrogen bond O23-H···O14 2.00 Å; hydrogen bond N24-H···O14 2.13 Å", "energy_above_the_lowest_kj_per_mol": 0.00}
{"conformer": "2", "shape": "C1-C2-C5-N6 -174°; C2-C5-N6-H35 59°; C2-C5-C7-N8 -89°; N9-C10-C11-N12 -106°; C10-C11-N12-C13 -71°; hydrogen bond O23-H···O14 2.09 Å; hydrogen bond N24-H···O14 2.11 Å", "energy_above_the_lowest_kj_per_mol": 1.46}
{"conformer": "3", "shape": "C1-C2-C5-N6 178°; C2-C5-N6-H35 -84°; C2-C5-C7-N8 94°; N9-C10-C11-N12 -109°; C10-C11-N12-C13 -70°; hydrogen bond N12-H···O23 1.89 Å; hydrogen bond N24-H···O14 2.02 Å", "energy_above_the_lowest_kj_per_mol": 6.00}
{"conformer": "4", "shape": "C1-C2-C5-N6 70°; C2-C5-N6-H35 -53°; C2-C5-C7-N8 -29°; N9-C10-C11-N12 112°; C10-C11-N12-C13 71°; hydrogen bond N24-H···O14 2.14 Å", "energy_above_the_lowest_kj_per_mol": 19.87}
{"conformer": "5", "shape": "C1-C2-C5-N6 -56°; C2-C5-N6-H35 59°; C2-C5-C7-N8 -90°; N9-C10-C11-N12 -111°; C10-C11-N12-C13 -71°; hydrogen bond N24-H···O14 2.11 Å", "energy_above_the_lowest_kj_per_mol": 33.05}

### CC(C)(C)[C@H](N)c1nnc(CNC(=O)N2CCCCCC[C@@H]2O)[nH]1

{"conformer": "1", "shape": "C1-C2-C5-N6 177°; C2-C5-N6-H35 -81°; C2-C5-C7-N8 91°; N9-C10-C11-N12 115°; C10-C11-N12-C13 72°; hydrogen bond N12-H···O23 2.25 Å; hydrogen bond N24-H···O14 2.02 Å", "energy_above_the_lowest_kj_per_mol": 0.00}
{"conformer": "2", "shape": "C1-C2-C5-N6 -50°; C2-C5-N6-H35 -51°; C2-C5-C7-N8 -31°; N9-C10-C11-N12 -99°; C10-C11-N12-C13 -70°; hydrogen bond O23-H···O14 1.99 Å; hydrogen bond N24-H···O14 2.22 Å", "energy_above_the_lowest_kj_per_mol": 0.05}
{"conformer": "3", "shape": "C1-C2-C5-N6 177°; C2-C5-N6-H35 164°; C2-C5-C7-N8 95°; N9-C10-C11-N12 -112°; C10-C11-N12-C13 -70°; hydrogen bond N12-H···O23 1.99 Å; hydrogen bond N24-H···O14 2.01 Å", "energy_above_the_lowest_kj_per_mol": 3.05}
{"conformer": "4", "shape": "C1-C2-C5-N6 71°; C2-C5-N6-H35 69°; C2-C5-C7-N8 -39°; N9-C10-C11-N12 -116°; C10-C11-N12-C13 -72°; hydrogen bond N12-H···O23 2.05 Å; hydrogen bond N24-H···O14 2.12 Å", "energy_above_the_lowest_kj_per_mol": 7.21}
{"conformer": "5", "shape": "C1-C2-C5-N6 -168°; C2-C5-N6-H35 -49°; C2-C5-C7-N8 -30°; N9-C10-C11-N12 -8°; C10-C11-N12-C13 163°", "energy_above_the_lowest_kj_per_mol": 16.43}

### O=C=C(CF)c1ccncc1

{"conformer": "1", "shape": "C2-C3-C4-F5 -104°; C2-C3-C6-C7 166°", "energy_above_the_lowest_kj_per_mol": 0.00}
{"conformer": "2", "shape": "C2-C3-C4-F5 -1°; C2-C3-C6-C7 2°", "energy_above_the_lowest_kj_per_mol": 11.21}

### O=C(OC1CCCC1)[C@H]1CCNC1

{"conformer": "1", "shape": "O1-C2-O3-C4 -3°; C2-O3-C4-C5 170°; O1-C2-C9-C10 -32°", "energy_above_the_lowest_kj_per_mol": 0.00}
{"conformer": "2", "shape": "O1-C2-O3-C4 3°; C2-O3-C4-C5 81°; O1-C2-C9-C10 127°", "energy_above_the_lowest_kj_per_mol": 2.59}
{"conformer": "3", "shape": "O1-C2-O3-C4 -1°; C2-O3-C4-C5 -78°; O1-C2-C9-C10 -17°", "energy_above_the_lowest_kj_per_mol": 3.63}
{"conformer": "4", "shape": "O1-C2-O3-C4 -4°; C2-O3-C4-C5 170°; O1-C2-C9-C10 -7°", "energy_above_the_lowest_kj_per_mol": 4.18}
{"conformer": "5", "shape": "O1-C2-O3-C4 0°; C2-O3-C4-C5 170°; O1-C2-C9-C10 -9°", "energy_above_the_lowest_kj_per_mol": 6.19}